**Conformers, computed (gas phase, atoms numbered as in the SMILES, hydrogens last, from a machine-learned potential, ±0.1 kcal/mol)**

CO[C@]12SCNC[C@]1(C(=O)Oc1ccncc1)C[C@H](Cl)N[C@@H]2N

conformer: shape | ΔE (kcal/mol)
- 1: C1-O2-C3-S4 -69°; C7-C8-C9-O10 -178°; C8-C9-O11-C12 178°; C9-O11-C12-C13 116°; N21-C22-N23-H41 168°; O2 on C3 axial; C22 on C3 equatorial; C9 on C8 axial; C18 on C8 equatorial; O2 on C3 axial; S4 on C3 equatorial; C7 on C8 equatorial; C9 on C8 axial; Cl20 on C19 equatorial; N23 on C22 equatorial | 0.00
- 2: C1-O2-C3-S4 -68°; C7-C8-C9-O10 1°; C8-C9-O11-C12 -174°; C9-O11-C12-C13 -120°; N21-C22-N23-H41 171°; O2 on C3 axial; C22 on C3 equatorial; C9 on C8 axial; C18 on C8 equatorial; O2 on C3 axial; S4 on C3 equatorial; C7 on C8 equatorial; C9 on C8 axial; Cl20 on C19 equatorial; N23 on C22 equatorial; hydrogen bond N6-H···O10 2.19 Å | 0.25
- 3: C1-O2-C3-S4 -69°; C7-C8-C9-O10 160°; C8-C9-O11-C12 -172°; C9-O11-C12-C13 54°; N21-C22-N23-H41 163°; O2 on C3 axial; C22 on C3 equatorial; C9 on C8 axial; C18 on C8 equatorial; O2 on C3 axial; S4 on C3 equatorial; C7 on C8 equatorial; C9 on C8 axial; Cl20 on C19 equatorial; N23 on C22 equatorial | 0.92
- 4: C1-O2-C3-S4 -48°; C7-C8-C9-O10 133°; C8-C9-O11-C12 173°; C9-O11-C12-C13 -59°; N21-C22-N23-H41 60°; O2 on C3 axial; C22 on C3 equatorial; C9 on C8 axial; C18 on C8 equatorial; O2 on C3 axial; S4 on C3 equatorial; C7 on C8 equatorial; C9 on C8 axial; Cl20 on C19 equatorial; N23 on C22 equatorial | 1.00
- 5: C1-O2-C3-S4 -50°; C7-C8-C9-O10 -52°; C8-C9-O11-C12 -178°; C9-O11-C12-C13 -53°; N21-C22-N23-H41 62°; O2 on C3 axial; C22 on C3 equatorial; C9 on C8 axial; C18 on C8 equatorial; O2 on C3 axial; S4 on C3 equatorial; C7 on C8 equatorial; C9 on C8 axial; Cl20 on C19 equatorial; N23 on C22 equatorial | 3.26

CO[C@]12SCNC[C@]1(C(=O)Oc1ccncc1)C[C@@H](Cl)N[C@H]2N

- 1: C1-O2-C3-S4 -68°; C7-C8-C9-O10 117°; C8-C9-O11-C12 -179°; C9-O11-C12-C13 51°; N21-C22-N23-H41 82°; O2 on C3 axial; C22 on C3 equatorial; C9 on C8 axial; C18 on C8 equatorial; O2 on C3 axial; S4 on C3 equatorial; C7 on C8 equatorial; C9 on C8 axial; Cl20 on C19 axial; N23 on C22 axial; hydrogen bond N23-H···O10 2.06 Å | 0.00
- 2: C1-O2-C3-S4 -53°; C7-C8-C9-O10 165°; C8-C9-O11-C12 178°; C9-O11-C12-C13 123°; N21-C22-N23-H41 -63°; hydrogen bond N21-H···O10 2.19 Å; hydrogen bond N23-H···O10 2.15 Å | 4.55
- 3: C1-O2-C3-S4 -50°; C7-C8-C9-O10 153°; C8-C9-O11-C12 -172°; C9-O11-C12-C13 -126°; N21-C22-N23-H41 59°; hydrogen bond N21-H···O10 2.22 Å; hydrogen bond N23-H···O10 2.16 Å | 4.97
- 4: C1-O2-C3-S4 -59°; C7-C8-C9-O10 168°; C8-C9-O11-C12 178°; C9-O11-C12-C13 -64°; N21-C22-N23-H41 77°; hydrogen bond N21-H···O10 2.29 Å; hydrogen bond N23-H···O10 2.11 Å | 6.51

CO[C@H]1[C@H](Br)[C@H](P(C)C)[C@@H](C)[C@H]1SC

- 1: C1-O2-C3-C4 87°; C4-C6-P7-C8 162°; C10-C12-S13-C14 -77° | 0.00
- 2: C1-O2-C3-C4 85°; C4-C6-P7-C8 163°; C10-C12-S13-C14 -167° | 0.75
- 3: C1-O2-C3-C4 134°; C4-C6-P7-C8 162°; C10-C12-S13-C14 -75° | 1.06
- 4: C1-O2-C3-C4 86°; C4-C6-P7-C8 -95°; C10-C12-S13-C14 -76° | 1.53
- 5: C1-O2-C3-C4 74°; C4-C6-P7-C8 55°; C10-C12-S13-C14 -165° | 1.94